Deprotonation enthalpy by substituent, computed (isolated molecules, 298.15 K, from a machine-learned potential, ±0.5 kcal/mol):

substituent	molecule	product	deprotonation enthalpy (kcal/mol)
nitro	NC(=O)C1CCN([N+](=O)[O-])C1	NC(=O)[C-]1CCN([N+](=O)[O-])C1	359.2
acetamido	CC(=O)NN1CCC(C(N)=O)C1	CC(=O)NN1CC[C-](C(N)=O)C1	365.4
methoxy	CON1CCC(C(N)=O)C1	CON1CC[C-](C(N)=O)C1	372.5
ethyl	CCN1CCC(C(N)=O)C1	CCN1CC[C-](C(N)=O)C1	374.9
H	NC(=O)C1CCNC1	NC(=O)[C-]1CCNC1	375.4